## Bond dissociation enthalpies, calculated (isolated molecules, 298.15 K, ±2 kJ/mol)

### C=CCNCOC(C)=O

| bond | radicals formed | bond dissociation enthalpy (kJ/mol) |
| --- | --- | --- |
| C-C | [CH]=C (vinyl radical) + [CH2]NCOC(C)=O | 389.2 |
| C-N | [CH2]C=C (allyl radical) + CC(=O)OC[NH] | 300.1 |
| C-N | C=CC[NH] + [CH2]OC(C)=O | 368.7 |
| C-O | [CH2]NCC=C + CC([O])=O | 362.7 |
| C-O | C=CCNC[O] + C[C]=O (acetyl radical) | 418.0 |
| C-C | C=CCNCO[C]=O + [CH3] (methyl radical) | 388.5 |
| C-H | [CH]=CCNCOC(C)=O + [H] (hydrogen atom) | 464.8 |
| C-H | C=[C]CNCOC(C)=O + [H] (hydrogen atom) | 453.3 |
| C-H | C=C[CH]NCOC(C)=O + [H] (hydrogen atom) | 333.2 |
| N-H | C=CC[N]COC(C)=O + [H] (hydrogen atom) | 413.9 |
| C-H | C=CCN[CH]OC(C)=O + [H] (hydrogen atom) | 407.3 |
| C-H | [CH2]C(=O)OCNCC=C + [H] (hydrogen atom) | 412.0 |

### C=CCNCSC

| bond | radicals formed | bond dissociation enthalpy (kJ/mol) |
| --- | --- | --- |
| C-C | [CH]=C (vinyl radical) + [CH2]NCSC | 393.0 |
| C-N | [CH2]C=C (allyl radical) + CSC[NH] | 288.7 |
| C-N | C=CC[NH] + [CH2]SC | 323.2 |
| C-S | [CH2]NCC=C + C[S] | 281.6 |
| C-S | C=CCNC[S] + [CH3] (methyl radical) | 306.3 |
| C-H | [CH]=CCNCSC + [H] (hydrogen atom) | 466.1 |
| C-H | C=[C]CNCSC + [H] (hydrogen atom) | 456.4 |
| C-H | C=C[CH]NCSC + [H] (hydrogen atom) | 325.9 |
| N-H | C=CC[N]CSC + [H] (hydrogen atom) | 401.4 |
| C-H | C=CCN[CH]SC + [H] (hydrogen atom) | 375.7 |
| C-H | [CH2]SCNCC=C + [H] (hydrogen atom) | 389.6 |

### C=CCNCc1ccccc1

| bond | radicals formed | bond dissociation enthalpy (kJ/mol) |
| --- | --- | --- |
| C-C | [CH]=C (vinyl radical) + [CH2]NCc1ccccc1 | 389.5 |
| C-N | [CH2]C=C (allyl radical) + [NH]Cc1ccccc1 | 287.5 |
| C-N | C=CC[NH] + [CH2]c1ccccc1 (benzyl radical) | 297.5 |
| C-C | [CH2]NCC=C + [c]1ccccc1 (phenyl radical) | 398.9 |
| C-H | [CH]=CCNCc1ccccc1 + [H] (hydrogen atom) | 465.1 |
| C-H | C=[C]CNCc1ccccc1 + [H] (hydrogen atom) | 452.5 |
| C-H | C=C[CH]NCc1ccccc1 + [H] (hydrogen atom) | 325.7 |
| N-H | C=CC[N]Cc1ccccc1 + [H] (hydrogen atom) | 399.4 |
| C-H | C=CCN[CH]c1ccccc1 + [H] (hydrogen atom) | 337.6 |
| C-H | C=CCNCc1[c]cccc1 + [H] (hydrogen atom) | 470.0 |
| C-H | C=CCNCc1c[c]ccc1 + [H] (hydrogen atom) | 470.1 |
| C-H | C=CCNCc1cc[c]cc1 + [H] (hydrogen atom) | 471.8 |

### CC(=O)CNCBr

| bond | radicals formed | bond dissociation enthalpy (kJ/mol) |
| --- | --- | --- |
| C-C | [CH3] (methyl radical) + O=[C]CNCBr | 364.2 |
| C-C | C[C]=O (acetyl radical) + [CH2]NCBr | 327.4 |
| C-N | [CH2]C(C)=O + [NH]CBr | 346.6 |
| C-N | CC(=O)C[NH] + [CH2]Br | 369.7 |
| C-Br | [CH2]NCC(C)=O + [Br] (bromine atom) | 287.1 |
| C-H | [CH2]C(=O)CNCBr + [H] (hydrogen atom) | 413.5 |
| C-H | CC(=O)[CH]NCBr + [H] (hydrogen atom) | 335.3 |
| N-H | CC(=O)C[N]CBr + [H] (hydrogen atom) | 422.2 |
| C-H | CC(=O)CN[CH]Br + [H] (hydrogen atom) | 404.4 |

### CC(=O)CNCC#N

| bond | radicals formed | bond dissociation enthalpy (kJ/mol) |
| --- | --- | --- |
| C-C | [CH3] (methyl radical) + N#CCNC[C]=O | 359.7 |
| C-C | C[C]=O (acetyl radical) + [CH2]NCC#N | 326.4 |
| C-N | [CH2]C(C)=O + N#CC[NH] | 335.4 |
| C-N | CC(=O)C[NH] + [CH2]C#N | 313.4 |
| C-C | [CH2]NCC(C)=O + [C]#N | 466.8 |
| C-H | [CH2]C(=O)CNCC#N + [H] (hydrogen atom) | 405.6 |
| C-H | CC(=O)[CH]NCC#N + [H] (hydrogen atom) | 332.8 |
| N-H | CC(=O)C[N]CC#N + [H] (hydrogen atom) | 409.0 |
| C-H | CC(=O)CN[CH]C#N + [H] (hydrogen atom) | 341.9 |

### CC(=O)CNCC(C)=O

| bond | radicals formed | bond dissociation enthalpy (kJ/mol) |
| --- | --- | --- |
| C-C | [CH3] (methyl radical) + CC(=O)CNC[C]=O | 350.4 |
| C-C | C[C]=O (acetyl radical) + [CH2]NCC(C)=O | 315.2 |
| C-N | [CH2]C(C)=O + CC(=O)C[NH] | 321.4 |
| C-H | [CH2]C(=O)CNCC(C)=O + [H] (hydrogen atom) | 403.2 |
| C-H | CC(=O)[CH]NCC(C)=O + [H] (hydrogen atom) | 317.8 |
| N-H | CC(=O)C[N]CC(C)=O + [H] (hydrogen atom) | 405.1 |

### CC(=O)CNCC(F)(F)F

| bond | radicals formed | bond dissociation enthalpy (kJ/mol) |
| --- | --- | --- |
| C-C | [CH3] (methyl radical) + O=[C]CNCC(F)(F)F | 355.3 |
| C-C | C[C]=O (acetyl radical) + [CH2]NCC(F)(F)F | 321.2 |
| C-N | [CH2]C(C)=O + [NH]CC(F)(F)F | 329.2 |
| C-N | CC(=O)C[NH] + [CH2]C(F)(F)F | 353.4 |
| C-C | [CH2]NCC(C)=O + F[C](F)F | 384.5 |
| C-F | CC(=O)CNC[C](F)F + [F] (fluorine atom) | 533.8 |
| C-H | [CH2]C(=O)CNCC(F)(F)F + [H] (hydrogen atom) | 403.4 |
| C-H | CC(=O)[CH]NCC(F)(F)F + [H] (hydrogen atom) | 321.9 |
| N-H | CC(=O)C[N]CC(F)(F)F + [H] (hydrogen atom) | 407.8 |
| C-H | CC(=O)CN[CH]C(F)(F)F + [H] (hydrogen atom) | 381.3 |

### CC(=O)CNCC(N)=O

| bond | radicals formed | bond dissociation enthalpy (kJ/mol) |
| --- | --- | --- |
| C-C | [CH3] (methyl radical) + NC(=O)CNC[C]=O | 357.0 |
| C-C | C[C]=O (acetyl radical) + [CH2]NCC(N)=O | 324.2 |
| C-N | [CH2]C(C)=O + [NH]CC(N)=O | 323.3 |
| C-N | CC(=O)C[NH] + [CH2]C(N)=O | 340.8 |
| C-C | [CH2]NCC(C)=O + N[C]=O | 340.2 |
| C-N | CC(=O)CNC[C]=O + [NH2] (amino radical) | 418.7 |
| C-H | [CH2]C(=O)CNCC(N)=O + [H] (hydrogen atom) | 403.4 |
| C-H | CC(=O)[CH]NCC(N)=O + [H] (hydrogen atom) | 323.5 |
| N-H | CC(=O)C[N]CC(N)=O + [H] (hydrogen atom) | 404.4 |
| C-H | CC(=O)CN[CH]C(N)=O + [H] (hydrogen atom) | 360.0 |
| N-H | CC(=O)CNCC([NH])=O + [H] (hydrogen atom) | 477.3 |